**Bond lengths and angles of CC(C)CNc1cccc(CN)c1 (calculated, isolated molecules, atoms numbered as in the SMILES, hydrogens last)**

| bond | length (Å) |
| --- | --- |
| C1-C2 | 1.522 |
| C2-C3 | 1.522 |
| C2-C4 | 1.530 |
| C4-N5 | 1.449 |
| N5-C6 | 1.389 |
| C6:C7 | 1.403 |
| C7:C8 | 1.384 |
| C8:C9 | 1.393 |
| C9:C10 | 1.390 |
| C10-C11 | 1.507 |
| C11-N12 | 1.464 |
| C10:C13 | 1.394 |
| C13:C6 | 1.396 |
| C1-H14 | 1.093 |
| C1-H15 | 1.090 |
| C1-H16 | 1.090 |
| C2-H17 | 1.093 |
| C3-H18 | 1.090 |
| C3-H19 | 1.090 |
| C3-H20 | 1.092 |
| C4-H21 | 1.092 |
| C4-H22 | 1.093 |
| N5-H23 | 1.006 |
| C7-H24 | 1.083 |
| C8-H25 | 1.081 |
| C9-H26 | 1.082 |
| C11-H27 | 1.092 |
| C11-H28 | 1.095 |
| N12-H29 | 1.011 |
| N12-H30 | 1.012 |
| C13-H31 | 1.080 |

| angle | value (degrees) |
| --- | --- |
| C1-C2-C3 | 111.1 |
| C1-C2-C4 | 111.1 |
| C3-C2-C4 | 109.3 |
| C2-C4-N5 | 115.9 |
| C4-N5-C6 | 121.2 |
| N5-C6-C7 | 119.2 |
| N5-C6-C13 | 122.1 |
| C7-C6-C13 | 118.6 |
| C6-C7-C8 | 120.5 |
| C7-C8-C9 | 120.6 |
| C8-C9-C10 | 119.5 |
| C9-C10-C11 | 120.4 |
| C9-C10-C13 | 120.0 |
| C11-C10-C13 | 119.6 |